Computed conformers (isolated molecules, atoms numbered as in the SMILES, hydrogens last, from a machine-learned potential, ±0.4 kJ/mol):

**c1nsc(CSC2CCCCCC2)n1**

conformer,shape,relative energy (kJ/mol)
1,S3-C4-C5-S6 -40°; C4-C5-S6-C7 -59°; C5-S6-C7-C8 -55°,0.0
2,S3-C4-C5-S6 81°; C4-C5-S6-C7 62°; C5-S6-C7-C8 55°,1.1
3,S3-C4-C5-S6 78°; C4-C5-S6-C7 58°; C5-S6-C7-C8 -93°,4.2
4,S3-C4-C5-S6 46°; C4-C5-S6-C7 76°; C5-S6-C7-C8 55°,5.6
5,S3-C4-C5-S6 -82°; C4-C5-S6-C7 -101°; C5-S6-C7-C8 -164°,10.3

**CC#CCOC(=O)/C=C/CC#N**

conformer,shape,relative energy (kJ/mol)
1,C3-C4-O5-C6 180°; C4-O5-C6-O7 0°; O5-C6-C8-C9 180°; C8-C9-C10-C11 0°,0.0
2,C3-C4-O5-C6 81°; C4-O5-C6-O7 2°; O5-C6-C8-C9 -180°; C8-C9-C10-C11 0°,0.4
3,C3-C4-O5-C6 -180°; C4-O5-C6-O7 0°; O5-C6-C8-C9 0°; C8-C9-C10-C11 0°,3.0
4,C3-C4-O5-C6 -179°; C4-O5-C6-O7 0°; O5-C6-C8-C9 -177°; C8-C9-C10-C11 -123°,4.9

**CC#CCOC(=O)/C=C\CC#N**

conformer,shape,relative energy (kJ/mol)
1,C3-C4-O5-C6 -180°; C4-O5-C6-O7 0°; O5-C6-C8-C9 180°; C8-C9-C10-C11 -180°,0.0
2,C3-C4-O5-C6 80°; C4-O5-C6-O7 3°; O5-C6-C8-C9 175°; C8-C9-C10-C11 -166°,0.1
3,C3-C4-O5-C6 -80°; C4-O5-C6-O7 -3°; O5-C6-C8-C9 -172°; C8-C9-C10-C11 155°,0.3
4,C3-C4-O5-C6 -179°; C4-O5-C6-O7 0°; O5-C6-C8-C9 -172°; C8-C9-C10-C11 141°,0.5
5,C3-C4-O5-C6 -178°; C4-O5-C6-O7 0°; O5-C6-C8-C9 -171°; C8-C9-C10-C11 143°,0.5

**C[Si](C)(C)C=C=Cc1ccncc1**

conformer,shape,relative energy (kJ/mol)
1,C1-Si2-C5-C6 117°; C6-C7-C8-C9 -1°,0.0
2,C1-Si2-C5-C6 121°; C6-C7-C8-C9 -177°,0.0
3,C1-Si2-C5-C6 -114°; C6-C7-C8-C9 178°,0.1

**COCc1ccc(F)s1**

conformer,shape,relative energy (kJ/mol)
1,C1-O2-C3-C4 -65°; O2-C3-C4-C5 123°,0.0
2,C1-O2-C3-C4 -68°; O2-C3-C4-C5 -53°,5.1
3,C1-O2-C3-C4 180°; O2-C3-C4-C5 0°,8.2

16
COCc1ccc(F)s1 conformer 1, 0.0 kJ/mol
C 2.27 -0.69 -0.46
O 1.63 0.04 -1.49
C 0.73 1.01 -0.99
C -0.44 0.41 -0.28
C -0.86 0.65 1.00
C -2.03 -0.08 1.37
C -2.44 -0.85 0.34
F -3.49 -1.68 0.34
S -1.47 -0.73 -1.07
H 2.80 -0.01 0.21
H 1.55 -1.27 0.13
H 2.97 -1.36 -0.94
H 0.41 1.58 -1.86
H 1.23 1.69 -0.30
H -0.34 1.33 1.66
H -2.52 -0.04 2.33

16
COCc1ccc(F)s1 conformer 2, 5.1 kJ/mol
C 2.05 -0.82 -0.95
O 1.69 -1.22 0.36
C 0.31 -1.48 0.48
C -0.54 -0.25 0.34
C -0.43 0.92 1.03
C -1.39 1.90 0.64
C -2.19 1.42 -0.34
F -3.19 2.06 -0.93
S -1.81 -0.18 -0.82
H 1.77 -1.59 -1.68
H 1.58 0.12 -1.22
H 3.13 -0.70 -0.95
H 0.18 -1.92 1.47
H -0.00 -2.23 -0.26
H 0.32 1.08 1.79
H -1.48 2.89 1.06

16
COCc1ccc(F)s1 conformer 3, 8.2 kJ/mol
C -0.58 2.85 0.60
O -0.45 1.58 -0.01
C 0.15 0.66 0.85
C 0.24 -0.66 0.15
C -0.16 -0.96 -1.12
C 0.08 -2.32 -1.48
C 0.66 -2.99 -0.46
F 1.03 -4.27 -0.44
S 0.93 -2.03 0.95
H -1.05 3.51 -0.13
H -1.20 2.79 1.49
H 0.40 3.25 0.88
H -0.45 0.56 1.77
H 1.15 1.01 1.15
H -0.61 -0.22 -1.77
H -0.15 -2.77 -2.43

**CN(CC1CCC1)C(=O)Cc1ccco1**

conformer,shape,relative energy (kJ/mol)
1,C1-N2-C3-C4 57°; N2-C3-C4-C5 62°; C1-N2-C8-O9 -2°; N2-C8-C10-C11 82°; C8-C10-C11-C12 58°,0.0
2,C1-N2-C3-C4 66°; N2-C3-C4-C5 69°; C1-N2-C8-O9 -173°; N2-C8-C10-C11 -68°; C8-C10-C11-C12 -43°,2.5
3,C1-N2-C3-C4 -84°; N2-C3-C4-C5 178°; C1-N2-C8-O9 -1°; N2-C8-C10-C11 76°; C8-C10-C11-C12 33°,4.5
4,C1-N2-C3-C4 95°; N2-C3-C4-C5 -71°; C1-N2-C8-O9 -179°; N2-C8-C10-C11 68°; C8-C10-C11-C12 31°,4.8
5,C1-N2-C3-C4 -74°; N2-C3-C4-C5 -64°; C1-N2-C8-O9 178°; N2-C8-C10-C11 96°; C8-C10-C11-C12 106°,4.8